Conformers, calculated (gas phase, atoms numbered as in the SMILES, hydrogens last, machine-learned potential, ±0.4 kJ/mol):

C=CC(=O)CC(=O)c1ccc(C(F)(F)F)cc1:

conformer,shape,energy above the lowest (kJ/mol)
1,C1-C2-C3-O4 179°; C2-C3-C5-C6 73°; C3-C5-C6-O7 -106°; C5-C6-C8-C9 177°; C10-C11-C12-F13 -150°,0.00
2,C1-C2-C3-O4 2°; C2-C3-C5-C6 -66°; C3-C5-C6-O7 98°; C5-C6-C8-C9 8°; C10-C11-C12-F13 22°,3.41
3,C1-C2-C3-O4 -5°; C2-C3-C5-C6 67°; C3-C5-C6-O7 -98°; C5-C6-C8-C9 -8°; C10-C11-C12-F13 29°,3.54
4,C1-C2-C3-O4 1°; C2-C3-C5-C6 -66°; C3-C5-C6-O7 98°; C5-C6-C8-C9 8°; C10-C11-C12-F13 -52°,3.67

CC(=O)O[C@H]1C(=O)OC[C@H]1CCl:

conformer,shape,energy above the lowest (kJ/mol)
1,C1-C2-O4-C5 -172°; C2-O4-C5-C6 94°; C9-C10-C11-Cl12 -68°,0.00
2,C1-C2-O4-C5 -178°; C2-O4-C5-C6 161°; C9-C10-C11-Cl12 -67°,0.03
3,C1-C2-O4-C5 179°; C2-O4-C5-C6 158°; C9-C10-C11-Cl12 -167°,4.56
4,C1-C2-O4-C5 175°; C2-O4-C5-C6 -48°; C9-C10-C11-Cl12 -64°,5.23
5,C1-C2-O4-C5 176°; C2-O4-C5-C6 -48°; C9-C10-C11-Cl12 -173°,6.01

CC(=O)O[C@H]1C(=O)OC[C@@H]1CCl:

conformer,shape,energy above the lowest (kJ/mol)
1,C1-C2-O4-C5 -177°; C2-O4-C5-C6 150°; C9-C10-C11-Cl12 60°,0.00
2,C1-C2-O4-C5 -174°; C2-O4-C5-C6 95°; C9-C10-C11-Cl12 62°,2.48
3,C1-C2-O4-C5 -176°; C2-O4-C5-C6 154°; C9-C10-C11-Cl12 -59°,3.55
4,C1-C2-O4-C5 177°; C2-O4-C5-C6 124°; C9-C10-C11-Cl12 176°,6.89
5,C1-C2-O4-C5 177°; C2-O4-C5-C6 -54°; C9-C10-C11-Cl12 179°,8.69

C1C[C@H]2CC[C@H]3CCSC[C@H]3[C@@H]2CO1:

conformer,shape,energy above the lowest (kJ/mol)
1,C4 on C3 equatorial; C11 on C12 equatorial; C2 on C3 equatorial; C7 on C6 axial; C10 on C11 equatorial; C13 on C12 equatorial; C5 on C6 equatorial; C12 on C11 axial,0.00
2,differs in other angles,22.53
3,differs in other angles,28.06

C1C[C@H]2CC[C@H]3CCSC[C@@H]3[C@@H]2CO1:

conformer,shape,energy above the lowest (kJ/mol)
1,differs in other angles,0.00
2,differs in other angles,25.90

C1C[C@H]2CC[C@@H]3CCSC[C@H]3[C@H]2CO1:

conformer,shape,energy above the lowest (kJ/mol)
1,C4 on C3 axial; C11 on C12 equatorial; C2 on C3 equatorial; C7 on C6 equatorial; C10 on C11 equatorial; C13 on C12 axial; C5 on C6 equatorial; C12 on C11 equatorial,0.00
2,differs in other angles,18.61